## Calculated geometry and vibrations (isolated molecules, Å, at the energy minimum)

### c1ncc2c(n1)C[C@@H](C[C@@H]1CCC[C@@H]3CNC[C@H]31)N2, C15H22N4

Frequencies (harmonic, cm-1): 31, 47, 58, 89, 89, 116, 154, 176, 194, 230, 275, 279, 304, 352, 412, 416, 427, 469, 481, 501, 509, 558, 566, 585, 621, 628, 631, 724, 747, 761, 817, 822, 851, 877, 882, 895, 903, 907, 914, 948, 968, 971, 985, 988, 1018, 1022, 1068, 1070, 1094, 1109, 1114, 1124, 1127, 1145, 1147, 1158, 1172, 1183, 1208, 1219, 1220, 1230, 1238, 1250, 1256, 1290, 1293, 1302, 1312, 1314, 1330, 1334, 1342, 1346, 1360, 1370, 1374, 1382, 1388, 1400, 1406, 1413, 1429, 1448, 1453, 1475, 1480, 1494, 1502, 1502, 1512, 1525, 1532, 1621, 1640, 2975, 2982, 2984, 2989, 3010, 3016, 3019, 3029, 3036, 3036, 3038, 3061, 3068, 3072, 3077, 3078, 3093, 3128, 3172, 3199, 3579, 3581
Zero-point energy: 227.5 kcal/mol
Entropy at 298.15 K (vibrations below 60 cm^-1 counted as 60): 533.3 J/(mol K)
Rotational constants (GHz): 0.881, 0.185, 0.164

41
c1ncc2c(n1)C[C@@H](C[C@@H]1CCC[C@@H]3CNC[C@H]31)N2 C15H22N4
H 1.7570 -0.0010 -0.4726
C 0.4929 -2.7082 -0.7571
H 2.3743 0.2404 -4.1386
H -0.7007 0.8302 -2.0379
C -1.8288 1.5418 3.0294
H 0.7677 -1.2166 -3.0539
C -0.7392 0.5107 2.9659
H 2.6164 -2.6696 -2.9379
H 2.3476 -3.8135 -0.8981
H 0.1309 -3.3723 0.0299
C 2.0153 -2.7766 -0.8542
C -0.5374 0.3452 1.4490
C 0.3250 1.0279 -1.7044
H -0.8257 -1.7598 1.4425
H 2.4480 -2.3543 0.0560
H 0.2861 1.8317 -0.9672
C -2.4390 1.6175 1.7746
H -0.9925 -1.1580 -0.9098
N 1.1495 1.4108 -2.8669
H -3.5878 3.6733 4.6663
H 0.8617 -1.2576 1.4985
N -1.8605 0.7091 0.8907
C 0.9413 -0.2626 -1.1601
N -3.8967 3.2346 2.6850
C 2.1776 0.3781 -3.0754
H 1.5622 2.3211 -2.7398
C 1.5801 -0.8516 -2.4163
N -2.2143 2.2498 4.0731
C -3.4939 2.4988 1.6365
H 3.1262 0.6236 -2.5821
H -1.0996 -0.4232 3.4062
C 0.0066 -1.2694 -0.4763
H -1.8556 0.9801 -0.0808
C -3.2500 3.0744 3.8325
C 2.5265 -1.9997 -2.0816
H 0.1660 0.8088 3.4882
H -4.0290 2.6338 0.7050
H 3.5265 -1.6082 -1.8810
H 0.2100 1.0790 1.1228
C -0.1068 -1.0463 1.0321
H 0.0621 -3.0719 -1.6924

### c1ncc2c(n1)C[C@@H](C[C@@H]1CCC[C@H]3CNC[C@@H]31)N2, C15H22N4

Frequencies (harmonic, cm-1): 16, 44, 55, 83, 100, 118, 165, 175, 206, 263, 273, 285, 332, 357, 390, 418, 440, 453, 458, 514, 537, 554, 579, 604, 613, 628, 654, 737, 746, 765, 810, 826, 832, 865, 875, 892, 898, 903, 911, 933, 939, 968, 976, 996, 1015, 1034, 1064, 1075, 1084, 1096, 1104, 1119, 1124, 1131, 1145, 1155, 1169, 1192, 1199, 1219, 1226, 1235, 1241, 1258, 1272, 1275, 1298, 1305, 1309, 1327, 1328, 1331, 1340, 1346, 1368, 1373, 1375, 1387, 1393, 1405, 1415, 1425, 1428, 1448, 1456, 1475, 1488, 1493, 1501, 1502, 1508, 1522, 1532, 1621, 1640, 2984, 2996, 3000, 3010, 3012, 3013, 3019, 3022, 3029, 3032, 3038, 3069, 3071, 3076, 3078, 3082, 3084, 3124, 3172, 3200, 3579, 3582
Zero-point energy: 227.6 kcal/mol
Entropy at 298.15 K (vibrations below 60 cm^-1 counted as 60): 530.4 J/(mol K)
Rotational constants (GHz): 1.028, 0.159, 0.153

41
c1ncc2c(n1)C[C@@H](C[C@@H]1CCC[C@H]3CNC[C@@H]31)N2 C15H22N4
N 0.1976 1.9214 -3.8411
C 1.5968 -2.5822 2.3179
H 1.8379 -0.4255 2.2569
C 2.2832 -4.2740 3.6143
H 0.1147 2.8174 0.9570
H -2.3879 1.1395 0.4681
N -0.2624 -2.6207 0.9756
H -2.3284 2.7014 1.2542
H 1.4387 1.0140 0.1194
C -0.3864 1.8484 0.8756
C -1.2163 1.9522 -1.9153
H 3.0097 -4.6675 4.3109
C 0.4872 -3.3283 1.9123
H -0.4770 -5.2503 2.1970
H 0.6783 2.7242 -1.3713
H 0.5144 -0.9951 -0.9585
C 0.3497 -4.5962 2.4433
H -1.7000 0.9740 -2.0225
C -0.0672 -0.4566 -0.2076
H -1.2545 -2.8007 0.9754
H -1.5267 3.7678 -0.8282
H 0.5981 0.0702 -2.8426
C -1.8469 2.0901 0.4896
C -1.9660 2.7660 -0.8782
H -3.0156 2.8892 -1.1522
H -0.5040 -0.7322 1.8873
H -0.8812 3.6325 -3.2194
N 2.5096 -3.0286 3.1583
H -1.1140 -0.5314 -0.5122
H 2.2616 -1.2786 0.7677
C 0.3800 1.0070 -0.1604
H -0.0211 1.3344 -4.6300
C 0.1131 -1.1924 1.1072
C 0.2359 1.7277 -1.4998
N 1.2640 -5.0662 3.3072
C -1.0280 2.5516 -3.3026
H -1.8797 2.3842 -3.9617
C 0.8367 1.1355 -2.7658
H -0.3314 1.3925 1.8652
C 1.5661 -1.2575 1.6120
H 1.9212 1.2429 -2.8029

### N#CC[C@@H]1CC[C@H]1CN, C7H12N2

Frequencies (harmonic, cm-1): 50, 98, 121, 143, 204, 252, 296, 328, 371, 427, 436, 603, 666, 756, 796, 858, 882, 900, 935, 953, 970, 1039, 1056, 1083, 1088, 1130, 1158, 1195, 1223, 1251, 1262, 1268, 1274, 1304, 1326, 1336, 1369, 1404, 1438, 1473, 1489, 1510, 1520, 1659, 2293, 2983, 3030, 3053, 3058, 3060, 3063, 3066, 3110, 3122, 3133, 3498, 3585
Zero-point energy: 115.7 kcal/mol
Entropy at 298.15 K (vibrations below 60 cm^-1 counted as 60): 399.7 J/(mol K)
Rotational constants (GHz): 1.987, 1.328, 0.984

21
N#CC[C@@H]1CC[C@H]1CN C7H12N2
C 1.7209 -0.3927 0.6573
C 0.7226 1.5132 -0.8740
N -2.1903 -1.7356 -1.9268
H -0.5757 0.8784 1.3163
H -1.5417 -1.3487 1.1203
H 1.2306 2.1918 -0.1880
H 2.6768 -0.4527 0.1226
H 1.2684 -2.3825 0.5566
C -1.8238 -0.5839 0.3970
H -2.7646 -0.1375 0.7216
H 1.1428 1.6279 -1.8695
H -1.2438 2.5513 -0.4034
H 0.4994 -0.6337 -1.0916
H 1.9840 -1.9647 1.9489
N 1.3056 -1.6595 1.2646
H 1.8452 0.3379 1.4594
H -1.3150 1.2660 -1.6288
C 0.6452 0.0889 -0.2827
C -0.8131 1.6052 -0.7225
C -2.0486 -1.2363 -0.8932
C -0.7251 0.4672 0.3159

### C=CCC(=O)C(=O)c1ccc(N)cc1, C11H11NO2

Frequencies (harmonic, cm-1): 22, 36, 62, 79, 100, 147, 171, 252, 273, 313, 348, 375, 391, 414, 416, 448, 493, 531, 567, 593, 633, 650, 677, 725, 792, 830, 840, 856, 920, 938, 944, 970, 977, 994, 1029, 1031, 1085, 1100, 1148, 1187, 1209, 1240, 1294, 1322, 1326, 1331, 1351, 1366, 1449, 1467, 1473, 1558, 1621, 1648, 1669, 1690, 1704, 1762, 3055, 3128, 3147, 3172, 3178, 3180, 3207, 3228, 3241, 3586, 3695
Zero-point energy: 123.9 kcal/mol
Entropy at 298.15 K (vibrations below 60 cm^-1 counted as 60): 483.6 J/(mol K)
Rotational constants (GHz): 1.489, 0.346, 0.332

25
C=CCC(=O)C(=O)c1ccc(N)cc1 C11H11NO2
H 2.8436 0.1486 -1.6002
O -0.4513 -2.1438 -1.4750
H 3.6723 -2.7938 -1.3627
N -2.6025 1.5832 3.4920
H -3.1669 2.4141 3.4711
C -0.0269 0.2115 -1.3512
H -3.0162 0.8372 4.0228
H -0.9706 2.5628 -0.6447
C -0.9492 -0.4437 0.9039
C 3.7161 -1.7205 -1.2331
H 1.6844 -2.4898 -2.7304
C -0.7261 0.5106 -0.0938
H -1.7424 -0.8363 2.8527
C -1.7866 2.1803 1.2981
O 0.2894 1.0676 -2.1604
C 2.7780 -0.9234 -1.7413
C -1.5795 -0.0917 2.0847
H -0.6378 -1.4658 0.7554
C 0.3100 -1.2393 -1.7309
H -2.1133 3.1998 1.4557
C -2.0124 1.2210 2.2958
C -1.1501 1.8273 0.1265
C 1.5912 -1.4288 -2.5096
H 1.4921 -0.8688 -3.4412
H 4.5545 -1.3181 -0.6840

### [N-]=[N+]=NCOC(F)(F)F, C2H2F3N3O

Frequencies (harmonic, cm-1): 22, 45, 115, 190, 285, 358, 443, 510, 581, 602, 634, 663, 723, 858, 956, 1066, 1121, 1210, 1243, 1279, 1318, 1346, 1434, 1521, 2190, 3095, 3174
Zero-point energy: 38.6 kcal/mol
Entropy at 298.15 K (vibrations below 60 cm^-1 counted as 60): 379.6 J/(mol K)
Rotational constants (GHz): 3.668, 0.961, 0.907

11
[N-]=[N+]=NCOC(F)(F)F C2H2F3N3O
O 0.3371 -0.7340 -0.2932
F 2.3342 -0.2792 0.5711
F 1.2903 -2.0934 1.0814
C 0.0360 0.5896 -0.7417
C 1.1305 -0.8177 0.7918
N -2.1766 0.5495 -0.3420
H 0.8654 1.2584 -0.5401
H -0.1178 0.4849 -1.8125
F 0.6207 -0.1976 1.8537
N -3.1957 0.0837 -0.4849
N -1.1240 1.1557 -0.0836

### COC(=O)[C@@H]1C[C@@H]2[C@H]1NCC[C@H]1OCN[C@@H]21, C11H18N2O3

Frequencies (harmonic, cm-1): 27, 37, 70, 79, 136, 159, 182, 202, 229, 246, 252, 277, 320, 358, 384, 428, 436, 451, 560, 579, 637, 702, 712, 750, 785, 820, 831, 846, 876, 904, 911, 932, 948, 968, 976, 1008, 1028, 1035, 1063, 1070, 1079, 1095, 1118, 1126, 1143, 1160, 1173, 1186, 1194, 1208, 1219, 1225, 1231, 1240, 1250, 1271, 1277, 1289, 1308, 1326, 1331, 1351, 1356, 1391, 1394, 1405, 1409, 1418, 1476, 1478, 1482, 1496, 1499, 1502, 1510, 1517, 1537, 1797, 2953, 2965, 3023, 3045, 3056, 3064, 3066, 3078, 3086, 3089, 3097, 3104, 3132, 3145, 3147, 3176, 3517, 3520
Zero-point energy: 185.8 kcal/mol
Entropy at 298.15 K (vibrations below 60 cm^-1 counted as 60): 501.0 J/(mol K)
Rotational constants (GHz): 1.212, 0.305, 0.258

34
COC(=O)[C@@H]1C[C@@H]2[C@H]1NCC[C@H]1OCN[C@@H]21 C11H18N2O3
C -0.2130 1.0179 0.0488
C 2.9751 -0.1842 -0.4791
N -2.0935 2.0829 -1.0996
H -2.5849 2.6112 0.8497
C -2.5796 0.0002 -0.0141
C 1.5307 0.0477 -0.7879
H -0.4383 1.6298 0.9210
H -2.5876 1.9911 -1.9787
O 3.8048 0.6625 -0.2691
H -3.8752 2.9124 -0.3423
O 3.2373 -1.5063 -0.4205
H 1.2589 -0.5080 -1.6849
H 1.6652 2.1499 -0.2263
C 0.5396 -0.3074 0.3468
C -3.0740 2.2377 -0.0543
H 4.8456 -1.4158 0.8910
H 5.2716 -1.4220 -0.8268
H -1.7064 0.1703 1.9389
H 4.6407 -2.9096 -0.0668
C -2.1582 -0.6038 1.3167
H 0.7747 1.9398 -1.7452
C 4.5913 -1.8269 -0.0824
C 1.0005 1.4919 -0.7807
H -1.7699 -2.6686 0.8467
H -2.9791 -0.7866 -0.6572
H -1.2045 0.2712 -1.6910
H 0.4275 -2.2993 0.0413
H 1.0311 -0.2685 1.3299
C -1.4689 0.7917 -0.7724
C -1.2078 -1.7870 1.1579
H -0.7552 -2.0104 2.1337
H -3.0553 -0.9355 1.8389
N -0.2132 -1.5196 0.1236
O -3.6301 0.9512 0.1946